**Reaction enthalpies from bond strengths, calculated (isolated molecules, 298.15 K, bond dissociation enthalpies in kcal/mol, machine-learned potential, ±0.5 kcal/mol)**

Oc1oc(C2CC2)cc1Br + N (ammonia) → Nc1cc(Br)c(O)o1 + C1CC1 (cyclopropane): ΔH 9.0 kcal/mol
  broken: C-C in Oc1oc(C2CC2)cc1Br 121.7, N-H in N (ammonia) 107.2
  formed: C-N in Nc1cc(Br)c(O)o1 111.2, C-H in C1CC1 (cyclopropane) 108.7